Distorted molecules, calculated positions (bohr), relaxed positions (bohr), forces (hartree/bohr, ±0.00018) and work on the way back, half of force times distance (hartree). Atoms in the order of the SMILES, hydrogens last

**Nc1ccc(CC(=O)C(=O)CC(=O)O)cc1**

{"atoms": ["N", "C", "C", "C", "C", "C", "C", "O", "C", "O", "C", "C", "O", "O", "C", "C", "H", "H", "H", "H", "H", "H", "H", "H", "H", "H", "H"],
 "positions": [[-1.405, 7.158, 3.513], [-1.378, 5.187, 1.757], [0.32, 5.207, -0.261], [0.27, 3.299, -2.06], [-1.481, 1.342, -1.907], [-1.511, -0.78, -3.82], [-0.461, -3.121, -2.602], [-1.707, -4.918, -1.935], [2.408, -3.206, -2.179], [3.8, -1.813, -3.329], [3.331, -5.237, -0.4], [2.148, -4.939, 2.168], [1.27, -3.0, 2.963], [2.185, -7.062, 3.642], [-3.165, 1.323, 0.117], [-3.129, 3.219, 1.924], [0.262, 8.055, 3.693], [-2.114, 6.673, 5.21], [1.683, 6.722, -0.418], [1.623, 3.323, -3.592], [-0.343, -0.276, -5.438], [-3.424, -1.202, -4.447], [2.866, -7.097, -1.147], [5.375, -5.082, -0.223], [1.492, -6.719, 5.133], [-4.514, -0.207, 0.294], [-4.457, 3.176, 3.478]],
 "relaxed_positions": [[-1.405, 7.158, 3.513], [-1.378, 5.187, 1.757], [0.32, 5.207, -0.261], [0.27, 3.299, -2.06], [-1.481, 1.342, -1.907], [-1.511, -0.78, -3.82], [-0.461, -3.121, -2.602], [-1.707, -4.918, -1.935], [2.408, -3.206, -2.179], [3.8, -1.813, -3.329], [3.331, -5.237, -0.4], [2.148, -4.939, 2.168], [1.27, -3.0, 2.963], [2.245, -7.091, 3.513], [-3.165, 1.323, 0.117], [-3.129, 3.219, 1.924], [0.262, 8.055, 3.693], [-2.114, 6.673, 5.21], [1.683, 6.722, -0.418], [1.623, 3.323, -3.592], [-0.343, -0.276, -5.438], [-3.424, -1.202, -4.447], [2.866, -7.097, -1.147], [5.375, -5.082, -0.223], [1.492, -6.719, 5.133], [-4.514, -0.207, 0.294], [-4.457, 3.176, 3.478]],
 "forces": [[-0.0002, -0.0004, -0.0002], [-0.0002, -0.0002, -0.0002], [-0.0004, -0.0004, 0.0001], [-0.0001, 0.0001, 0.0002], [0.0005, -0.0002, -0.0004], [0.0003, 0.0004, -0.0002], [-0.0002, 0.0009, -0.0005], [-0.0002, -0.0008, 0.0003], [-0.0008, 0.0011, 0.0004], [0.0001, -0.0007, 0.0003], [0.0003, -0.0055, 0.0048], [-0.0077, -0.0046, 0.0227], [0.0016, 0.0024, -0.006], [0.0471, -0.0175, -0.1051], [-0.0006, -0.0005, 0.0006], [0.0004, 0.0002, -0.0004], [0.0001, 0.0002, 0.0003], [0.0002, 0.0002, 0.0], [0.0003, 0.0003, 0.0], [0.0, 0.0, 0.0], [-0.0002, -0.0001, 0.0002], [-0.0001, -0.0001, 0.0], [0.0001, -0.0003, -0.0002], [0.0, 0.0, 0.0001], [-0.0405, 0.025, 0.0832], [0.0002, 0.0004, -0.0001], [0.0, 0.0, 0.0]],
 "work": [[0.0], [0.0], [0.0], [0.0], [0.0], [0.0], [0.0], [0.0], [0.0], [0.0], [0.0], [0.0], [0.0], [0.0084], [0.0], [0.0], [0.0], [0.0], [0.0], [0.0], [0.0], [0.0], [0.0], [0.0], [0.0], [0.0], [0.0]]}

Sum of the work: 0.0084 hartree. Energy above the relaxed shape: 0.0079 hartree

**C=C/C=C(\Oc1ccccc1)C(=O)C1CC1**

{"atoms": ["C", "C", "C", "C", "O", "C", "C", "C", "C", "C", "C", "C", "O", "C", "C", "C", "H", "H", "H", "H", "H", "H", "H", "H", "H", "H", "H", "H", "H", "H"],
 "positions": [[-3.419, 4.749, -6.862], [-2.629, 3.926, -4.541], [-2.612, 1.219, -3.931], [-1.803, 0.347, -1.713], [-1.372, 1.959, 0.244], [1.007, 1.867, 1.274], [3.117, 0.736, 0.034], [5.442, 0.869, 1.146], [5.815, 1.863, 3.435], [3.692, 2.896, 4.848], [1.323, 2.816, 3.645], [-1.891, -2.45, -1.217], [-1.858, -3.904, -2.98], [-1.888, -3.293, 1.454], [-0.264, -5.57, 2.091], [-3.006, -5.826, 1.992], [-3.44, 6.759, -7.296], [-3.957, 3.462, -8.361], [-2.107, 5.241, -3.043], [-3.0, -0.098, -5.385], [2.934, -0.006, -1.919], [6.964, -0.031, 0.158], [7.646, 1.808, 4.433], [3.974, 3.645, 6.711], [-0.334, 3.647, 4.614], [-2.068, -1.891, 2.873], [0.769, -5.58, 3.808], [0.791, -6.359, 0.48], [-3.876, -6.743, 0.435], [-4.049, -6.035, 3.79]],
 "relaxed_positions": [[-3.393, 4.778, -6.846], [-2.658, 3.929, -4.575], [-2.558, 1.265, -3.971], [-1.866, 0.337, -1.713], [-1.361, 1.938, 0.278], [1.039, 1.834, 1.274], [3.077, 0.805, -0.023], [5.444, 0.789, 1.128], [5.777, 1.799, 3.526], [3.717, 2.842, 4.789], [1.345, 2.863, 3.675], [-1.849, -2.441, -1.208], [-1.869, -3.935, -2.96], [-1.84, -3.287, 1.46], [-0.23, -5.583, 2.046], [-3.023, -5.836, 1.984], [-3.445, 6.773, -7.268], [-3.954, 3.481, -8.326], [-2.107, 5.244, -3.111], [-3.079, -0.106, -5.395], [2.827, 0.037, -1.899], [7.032, -0.015, 0.124], [7.621, 1.778, 4.403], [3.954, 3.636, 6.656], [-0.278, 3.655, 4.627], [-1.99, -1.851, 2.897], [0.724, -5.591, 3.847], [0.809, -6.344, 0.465], [-3.839, -6.768, 0.364], [-4.026, -6.024, 3.749]],
 "forces": [[0.0124, 0.0019, 0.0235], [-0.0165, -0.0048, -0.0212], [0.015, 0.0338, -0.0028], [-0.0147, -0.0167, -0.0004], [0.0055, 0.0043, 0.0093], [0.026, -0.0272, -0.0267], [-0.0449, 0.015, -0.0234], [0.012, -0.0258, -0.0294], [-0.0125, 0.034, 0.0846], [0.0188, -0.0245, -0.0481], [-0.0039, 0.0286, 0.0458], [0.0135, 0.0108, 0.0098], [-0.0036, -0.0089, -0.0062], [0.0023, -0.0012, -0.0072], [0.0177, -0.0072, -0.0312], [-0.0243, -0.0058, 0.0301], [-0.0004, -0.0051, 0.0008], [-0.0001, -0.0007, 0.0034], [-0.0009, -0.003, -0.0066], [-0.0073, -0.0118, -0.0095], [-0.0007, 0.0042, 0.0183], [0.0079, 0.0003, -0.0029], [-0.0099, 0.001, -0.0123], [-0.0027, 0.0021, 0.0032], [0.0105, -0.0073, -0.0073], [-0.0007, 0.0107, 0.0083], [0.0017, 0.0018, 0.014], [-0.0068, 0.006, 0.0088], [-0.0014, -0.0078, -0.0113], [0.008, 0.0034, -0.0131]],
 "work": [[0.0004], [0.0006], [0.0012], [0.0005], [0.0001], [0.0009], [0.0021], [0.0013], [0.003], [0.0023], [0.0013], [0.0004], [0.0001], [0.0], [0.001], [0.0001], [0.0], [0.0001], [0.0002], [0.0004], [0.0003], [0.0003], [0.0003], [-0.0001], [0.0002], [0.0003], [0.0002], [-0.0001], [0.0005], [0.0004]]}

Sum of the work: 0.0184 hartree. Energy above the relaxed shape: 0.0186 hartree

**CCC(=O)F**

{"atoms": ["C", "C", "C", "O", "F", "H", "H", "H", "H", "H"],
 "positions": [[-1.03, 0.713, 1.891], [-0.354, 0.487, -0.886], [1.456, -1.168, -1.644], [2.747, -2.722, 0.116], [2.222, -1.573, -3.844], [-1.678, -1.09, 2.633], [0.603, 1.294, 2.996], [-2.522, 2.101, 2.148], [-1.976, -0.058, -2.035], [0.314, 2.275, -1.668]],
 "relaxed_positions": [[-1.03, 0.713, 1.891], [-0.354, 0.487, -0.886], [1.671, -1.427, -1.351], [2.747, -2.722, 0.116], [2.222, -1.573, -3.844], [-1.678, -1.09, 2.633], [0.603, 1.294, 2.996], [-2.522, 2.101, 2.148], [-1.976, -0.058, -2.035], [0.314, 2.275, -1.668]],
 "forces": [[0.0056, -0.0051, 0.0016], [-0.0608, 0.0609, -0.0043], [0.1565, -0.181, 0.1675], [-0.0807, 0.095, -0.0962], [-0.0037, 0.0138, -0.0629], [0.0011, -0.0002, -0.0008], [-0.0001, -0.0011, -0.0012], [0.0001, 0.0004, -0.0026], [-0.0099, 0.0077, -0.0008], [-0.008, 0.0096, -0.0003]],
 "work": [[0.0], [0.0], [0.0648], [0.0], [0.0], [0.0], [0.0], [0.0], [0.0], [0.0]]}

Sum of the work: 0.0648 hartree. Energy above the relaxed shape: 0.0753 hartree

**O=C(O)C(CF)C(=O)O**

{"atoms": ["O", "C", "O", "C", "C", "F", "C", "O", "O", "H", "H", "H", "H", "H"],
 "positions": [[-0.883, 1.331, 4.626], [-0.692, 1.672, 2.431], [-1.879, 3.74, 1.505], [0.767, -0.047, 0.64], [-0.23, -2.663, 0.948], [-2.593, -2.744, -0.177], [0.69, 0.82, -2.174], [-0.372, 2.575, -2.994], [2.111, -0.888, -3.421], [-1.663, 3.759, -0.454], [2.744, -0.101, 1.364], [0.861, -3.907, -0.076], [-0.518, -3.196, 2.829], [1.995, -0.229, -5.182]],
 "relaxed_positions": [[-0.856, 1.183, 4.664], [-0.8, 1.718, 2.462], [-1.917, 3.764, 1.542], [0.657, -0.009, 0.639], [-0.315, -2.703, 0.896], [-2.696, -2.832, -0.182], [0.714, 0.759, -2.109], [-0.34, 2.57, -3.02], [2.124, -0.816, -3.485], [-1.678, 3.815, -0.287], [2.612, -0.017, 1.306], [0.904, -4.024, -0.096], [-0.468, -3.183, 2.886], [2.059, -0.228, -5.212]],
 "forces": [[0.0103, -0.0244, 0.0345], [-0.0198, 0.0385, -0.0201], [0.0129, -0.0092, -0.0562], [0.0048, 0.0253, 0.0085], [-0.0268, 0.0175, -0.0194], [-0.0117, 0.001, -0.0048], [0.0403, -0.0743, 0.0668], [-0.0203, 0.0388, -0.0363], [-0.0141, 0.0338, -0.0418], [-0.0056, 0.0016, 0.0494], [-0.0105, 0.0048, -0.0101], [0.0277, -0.0312, -0.0163], [0.0044, -0.0045, 0.0303], [0.0084, -0.0176, 0.0155]],
 "work": [[0.0026], [0.0016], [-0.0014], [0.0002], [0.0013], [0.0006], [0.0049], [0.0001], [0.0025], [0.0042], [0.0012], [0.0026], [0.0009], [0.0]]}

Sum of the work: 0.0213 hartree. Energy above the relaxed shape: 0.0215 hartree

**C=CC[C@H](O)CC(C)(C)C**

{"atoms": ["C", "C", "C", "C", "O", "C", "C", "C", "C", "C", "H", "H", "H", "H", "H", "H", "H", "H", "H", "H", "H", "H", "H", "H", "H", "H", "H", "H"],
 "positions": [[7.25, -2.195, -2.9], [6.185, -0.817, -1.079], [3.898, 0.805, -1.438], [1.574, -0.379, -0.185], [1.085, -2.8, -1.245], [-0.744, 1.269, -0.566], [-3.123, 0.671, 0.99], [-5.06, 2.736, 0.412], [-4.268, -1.884, 0.29], [-2.534, 0.721, 3.815], [8.863, -3.391, -2.529], [6.543, -2.133, -4.819], [6.942, -0.922, 0.824], [4.213, 2.668, -0.609], [3.506, 1.05, -3.45], [1.969, -0.581, 1.839], [2.682, -3.658, -1.402], [-1.219, 1.212, -2.577], [-0.19, 3.215, -0.132], [-6.798, 2.414, 1.474], [-5.673, 2.763, -2.197], [-4.337, 4.6, 0.92], [-4.705, -1.966, -1.723], [-2.983, -3.429, 0.713], [-6.022, -2.171, 1.338], [-4.27, 0.51, 4.907], [-1.656, 2.508, 4.361], [-1.27, -0.813, 4.357]],
 "relaxed_positions": [[7.25, -2.195, -2.9], [6.185, -0.817, -1.079], [3.898, 0.805, -1.438], [1.574, -0.379, -0.185], [1.085, -2.8, -1.245], [-0.744, 1.269, -0.566], [-3.123, 0.671, 0.99], [-5.06, 2.736, 0.412], [-4.268, -1.884, 0.29], [-2.534, 0.721, 3.815], [8.863, -3.391, -2.529], [6.543, -2.133, -4.819], [6.942, -0.922, 0.824], [4.213, 2.668, -0.609], [3.506, 1.05, -3.45], [1.969, -0.581, 1.839], [2.682, -3.658, -1.402], [-1.219, 1.212, -2.577], [-0.19, 3.215, -0.132], [-6.798, 2.414, 1.474], [-5.532, 2.757, -1.594], [-4.337, 4.6, 0.92], [-4.705, -1.966, -1.723], [-2.983, -3.429, 0.713], [-6.022, -2.171, 1.338], [-4.27, 0.51, 4.907], [-1.656, 2.508, 4.361], [-1.27, -0.813, 4.357]],
 "forces": [[0.0003, -0.0003, 0.0002], [-0.0002, 0.0002, -0.0001], [-0.0002, -0.0001, -0.0005], [0.0003, -0.0003, 0.0001], [0.0004, -0.0001, 0.0], [0.0007, -0.0004, -0.0004], [-0.0013, -0.0002, -0.0086], [-0.0144, -0.0011, -0.0654], [-0.0004, -0.001, 0.0], [-0.0016, 0.0023, 0.001], [-0.0001, 0.0002, -0.0001], [-0.0001, 0.0, 0.0], [0.0001, -0.0001, 0.0], [0.0, 0.0001, -0.0001], [0.0001, 0.0, 0.0004], [0.0002, 0.0, 0.0003], [-0.0005, 0.0003, 0.0001], [-0.0004, 0.0001, 0.0005], [0.0, 0.0, 0.0], [-0.0019, -0.0003, -0.0058], [0.0193, -0.0002, 0.0839], [-0.0008, 0.0007, -0.0057], [0.0003, 0.0006, 0.0005], [0.0002, -0.0001, 0.0004], [0.0001, 0.0, -0.0001], [0.0002, -0.0001, 0.0001], [0.0, -0.0003, 0.0001], [-0.0003, 0.0001, -0.0007]],
 "work": [[0.0], [0.0], [0.0], [0.0], [0.0], [0.0], [0.0], [0.0], [0.0], [0.0], [0.0], [0.0], [0.0], [0.0], [0.0], [0.0], [0.0], [0.0], [0.0], [0.0], [0.0267], [0.0], [0.0], [0.0], [0.0], [0.0], [0.0], [0.0]]}

Sum of the work: 0.0267 hartree. Energy above the relaxed shape: 0.0361 hartree